Conformers of N#CC[C@H]1C(=O)NC(=O)[C@@H]1Oc1ccccc1 (calculated, gas phase, atoms numbered as in the SMILES, hydrogens last, machine-learned potential, ±0.1 kcal/mol)

| conformer | shape | relative energy (kcal/mol) |
| --- | --- | --- |
| 1 | C2-C3-C4-C5 -66°; C8-C10-O11-C12 93°; C10-O11-C12-C13 158° | 0.00 |
| 2 | C2-C3-C4-C5 -72°; C8-C10-O11-C12 161°; C10-O11-C12-C13 168° | 0.78 |
| 3 | C2-C3-C4-C5 172°; C8-C10-O11-C12 -70°; C10-O11-C12-C13 77° | 2.13 |
| 4 | C2-C3-C4-C5 178°; C8-C10-O11-C12 91°; C10-O11-C12-C13 163° | 2.15 |